Heats of reaction, calculated (gas phase, 298.15 K, from a machine-learned potential, ±0.7 kcal/mol)

reaction: reaction enthalpy (kcal/mol)
N#CCC(=O)NCCc1ccccc1 + water (O) ⇌ NC(=O)CC(=O)NCCc1ccccc1: -20.9
N#CCC(=O)NCCc1ccccc1 + chlorine (ClCl) ⇌ N#CCC(=O)NC(Cl)Cc1ccccc1 + hydrogen chloride (Cl): -30.8
N#CCC(=O)NCCc1ccccc1 + methane (C) ⇌ CCNC(=O)CC#N + toluene (Cc1ccccc1): 3.7
N#CCC(=O)NCCc1ccccc1 + methane (C) ⇌ acetonitrile (CC#N) + CC(=O)NCCc1ccccc1: 0.4
N#CCC(=O)NCF + chlorine (ClCl) ⇌ N#CC(Cl)C(=O)NCF + hydrogen chloride (Cl): -19.0
N#CCC(=O)NCF + water (O) ⇌ NC(=O)CC(=O)NCF: -20.8
N#CCC(=O)NCF + water (O) ⇌ N#CCC(=O)O + NCF: 3.9
N#CCC(=O)NCF + chlorine (ClCl) ⇌ N#CCC(=O)NC(F)Cl + hydrogen chloride (Cl): -28.2